Calculated positions (nm), relaxed molecules. Atoms in the order of the SMILES, hydrogens last

atom	x (nm)	y (nm)	z (nm)
C1	0.0115	0.0185	0.3073
C2	0.0148	0.0111	0.1549
C3	0.1012	-0.1050	0.1080
C4	0.0629	0.1451	0.1006
S5	0.0680	0.1616	-0.0801
S6	-0.1277	0.1466	-0.1344
C7	-0.1468	-0.0305	-0.1681
C8	-0.0506	-0.0885	-0.2704
N9	-0.0259	-0.0114	-0.3792
O10	-0.0055	-0.2005	-0.2558
H11	-0.0524	0.0996	0.3420
H12	0.1120	0.0352	0.3468
H13	-0.0257	-0.0747	0.3496
H14	-0.0878	-0.0036	0.1198
H15	0.1033	-0.1137	-0.0005
H16	0.0638	-0.1991	0.1484
H17	0.2039	-0.0921	0.1431
H18	0.0024	0.2267	0.1398
H19	0.1667	0.1628	0.1303
H20	-0.2488	-0.0410	-0.2059
H21	-0.1370	-0.0891	-0.0773
H22	0.0443	-0.0439	-0.4432
H23	-0.0470	0.0867	-0.3760

Bonds of each atom but hydrogen, with their lengths:
C1: C2 0.1526, H11 0.1089, H12 0.1093, H13 0.1089
C2: C1 0.1526, C3 0.1521, C4 0.1524, H14 0.1094
C3: C2 0.1521, H15 0.1089, H16 0.1090, H17 0.1093
C4: C2 0.1524, S5 0.1815, H18 0.1089, H19 0.1094
S5: C4 0.1815, S6 0.2036
S6: S5 0.2036, C7 0.1813
C7: S6 0.1813, C8 0.1519, H20 0.1093, H21 0.1085
C8: C7 0.1519, N9 0.1356, O10 0.1216
N9: C8 0.1356, H22 0.1004, H23 0.1004
O10: C8 0.1216

Double bond: C8=O10

SMILES: CC(C)CSSCC(N)=O

---

atom	x (nm)	y (nm)	z (nm)
C1	-0.0944	0.1613	0.1665
C2	-0.0706	0.0303	0.1790
C3	-0.1638	-0.0660	0.2455
N4	0.0518	-0.0282	0.1410
C5	0.0859	-0.0365	0.0180
C6	0.0056	0.0022	-0.0979
C7	0.0478	-0.0011	-0.2251
C8	0.1843	-0.0371	-0.2730
F9	0.1731	-0.1344	-0.3716
H10	-0.0219	0.2271	0.1207
H11	-0.1851	0.2043	0.2061
H12	-0.1915	-0.1457	0.1764
H13	-0.2541	-0.0156	0.2792
H14	-0.1145	-0.1127	0.3306
H15	0.1833	-0.0808	-0.0008
H16	-0.0958	0.0340	-0.0775
H17	-0.0217	0.0260	-0.3038
H18	0.2330	0.0492	-0.3188
H19	0.2484	-0.0764	-0.1948

Bonds of each atom but hydrogen, with their lengths:
C1: C2 0.1337, H10 0.1081, H11 0.1079
C2: C1 0.1337, C3 0.1496, N4 0.1409
C3: C2 0.1496, H12 0.1091, H13 0.1088, H14 0.1089
N4: C2 0.1409, C5 0.1279
C5: N4 0.1279, C6 0.1462, H15 0.1086
C6: C5 0.1462, C7 0.1341, H16 0.1082
C7: C6 0.1341, C8 0.1491, H17 0.1084
C8: C7 0.1491, F9 0.1390, H18 0.1092, H19 0.1085
F9: C8 0.1390

Double bonds: C1=C2, N4=C5, C6=C7

SMILES: C=C(C)/N=C\C=C/CF

---

atom	x (nm)	y (nm)	z (nm)
C1	0.3210	-0.1370	-0.2556
C2	0.1974	-0.0654	-0.2257
C3	0.0946	-0.0066	-0.2013
C4	-0.0264	0.0639	-0.1740
C5	-0.1063	0.0385	-0.0691
C6	-0.0797	-0.0679	0.0290
C7	-0.1947	-0.1323	0.1029
C8	-0.0979	-0.0473	0.1784
S9	-0.1598	0.1042	0.2504
C10	-0.0157	0.2050	0.2137
O11	-0.2707	0.1533	0.1648
H12	0.3807	-0.0818	-0.3281
H13	0.2996	-0.2353	-0.2972
H14	0.3808	-0.1504	-0.1657
H15	-0.0539	0.1424	-0.2432
H16	-0.1954	0.0981	-0.0543
H17	0.0037	-0.1323	0.0040
H18	-0.2917	-0.0878	0.0855
H19	-0.1930	-0.2389	0.1192
H20	-0.0266	-0.0957	0.2439
H21	-0.0350	0.3041	0.2535
H22	0.0709	0.1609	0.2630
H23	-0.0016	0.2083	0.1059

Bonds of each atom but hydrogen, with their lengths:
C1: C2 0.1459, H12 0.1089, H13 0.1089, H14 0.1088
C2: C1 0.1459, C3 0.1209
C3: C2 0.1209, C4 0.1427
C4: C3 0.1427, C5 0.1343, H15 0.1082
C5: C4 0.1343, C6 0.1471, H16 0.1082
C6: C5 0.1471, C7 0.1511, C8 0.1519, H17 0.1083
C7: C6 0.1511, C8 0.1493, H18 0.1081, H19 0.1079
C8: C6 0.1519, C7 0.1493, S9 0.1788, H20 0.1082
S9: C8 0.1788, C10 0.1796, O11 0.1484
C10: S9 0.1796, H21 0.1085, H22 0.1090, H23 0.1088
O11: S9 0.1484

Double bonds: C4=C5, S9=O11
Triple bond: C2#C3

SMILES: CC#C/C=C\[C@@H]1C[C@@H]1[S@@](C)=O

---

atom	x (nm)	y (nm)	z (nm)
N1	0.0316	0.3981	-0.1949
C2	-0.0141	0.3297	-0.0762
C3	-0.0526	0.1837	-0.0967
O4	-0.0115	0.1169	-0.1885
S5	-0.1607	0.1222	0.0294
C6	-0.1658	-0.0533	-0.0173
C7	-0.0533	-0.1330	0.0417
C8	-0.0626	-0.1815	0.1721
C9	0.0411	-0.2544	0.2289
C10	0.1541	-0.2779	0.1527
F11	0.2548	-0.3487	0.2065
C12	0.1669	-0.2315	0.0231
C13	0.0622	-0.1585	-0.0321
H14	-0.0441	0.4057	-0.2617
H15	0.1033	0.3428	-0.2402
H16	-0.0985	0.3831	-0.0323
H17	0.0651	0.3298	-0.0011
H18	-0.2623	-0.0891	0.0180
H19	-0.1644	-0.0565	-0.1260
H20	-0.1517	-0.1620	0.2303
H21	0.0354	-0.2928	0.3296
H22	0.2570	-0.2524	-0.0326
H23	0.0702	-0.1202	-0.1328

Bonds of each atom but hydrogen, with their lengths:
N1: C2 0.1444, H14 0.1012, H15 0.1012
C2: N1 0.1444, C3 0.1524, H16 0.1091, H17 0.1091
C3: C2 0.1524, O4 0.1207, S5 0.1771
O4: C3 0.1207
S5: C3 0.1771, C6 0.1817
C6: S5 0.1817, C7 0.1500, H18 0.1088, H19 0.1088
C7: C6 0.1500, C8 0.1394, C13 0.1394
C8: C7 0.1394, C9 0.1389, H20 0.1082
C9: C8 0.1389, C10 0.1383, H21 0.1079
C10: C9 0.1383, F11 0.1343, C12 0.1382
F11: C10 0.1343
C12: C10 0.1382, C13 0.1391, H22 0.1080
C13: C7 0.1394, C12 0.1391, H23 0.1080

Double bond: C3=O4
Aromatic bonds: C7:C8, C7:C13, C8:C9, C9:C10, C10:C12, C12:C13

SMILES: NCC(=O)SCc1ccc(F)cc1